## Calculated deprotonation enthalpies (isolated molecules, 298.15 K, ±0.02 eV)

### C#Cc1cnc(C#C)cn1

ion formed: atom; deprotonation enthalpy (eV)
[C-]#Cc1cnc(C#C)cn1: C; 15.590

### C#Cc1cnc(C#N)cn1

[C-]#Cc1cnc(C#N)cn1: C; 15.256